Relaxed molecules, calculated positions (Å). Atoms in no particular order

H1: at (-0.098, -1.187, 2.516)
H2: at (2.083, 1.017, 2.474)
S3: at (-2.439, -0.584, 1.430)
H4: at (-0.144, 0.150, -3.096)
H5: at (3.223, 0.898, 1.117)
C6: at (-1.517, 0.022, -1.491)
H7: at (-2.528, 0.115, -1.124)
N8: at (-0.604, -0.368, -0.512)
H9: at (0.363, -0.496, -0.775)
N10: at (0.150, -1.002, 1.558)
C11: at (-1.165, 0.257, -2.754)
C12: at (2.183, 0.779, 1.419)
H13: at (1.554, 1.434, 0.819)
C14: at (-0.922, -0.643, 0.770)
H15: at (-1.912, 0.560, -3.469)
S16: at (1.771, -0.951, 1.119)

Bonds of each atom but hydrogen, with their lengths:
S3: C14 1.655
C6: H7 1.080, N8 1.394, C11 1.332
N8: C6 1.394, H9 1.010, C14 1.349
N10: H1 1.007, C14 1.378, S16 1.680
C11: H4 1.082, C6 1.332, H15 1.078
C12: H2 1.086, H5 1.089, H13 1.088, S16 1.804
C14: S3 1.655, N8 1.349, N10 1.378
S16: N10 1.680, C12 1.804

Double bonds: S3=C14, C6=C11

SMILES: C=CNC(=S)NSC

Atoms in the order of the SMILES: C11, C6, N8, C14, S3, N10, S16, C12

---

H1: at (-0.886, 1.356, 1.906)
H2: at (4.113, 1.033, 2.134)
C3: at (-1.914, -2.456, -1.714)
C4: at (-1.931, -0.474, 1.505)
C5: at (-2.211, -1.462, 0.568)
H6: at (4.672, 0.496, 0.551)
C7: at (-1.104, 0.590, 1.173)
H8: at (-2.365, -0.534, 2.493)
H9: at (-0.413, -0.241, -2.032)
H10: at (4.752, 2.203, 0.981)
H11: at (0.416, 1.940, -1.540)
H12: at (-2.862, -2.288, 0.817)
C13: at (2.817, 1.496, 0.537)
C14: at (-0.549, 0.684, -0.102)
C15: at (-0.830, -0.305, -1.037)
H16: at (-0.062, 2.768, -0.072)
C17: at (-1.660, -1.373, -0.705)
H18: at (-1.166, -3.248, -1.693)
C19: at (1.711, 1.662, 0.084)
F20: at (-3.124, -3.035, -1.502)
C21: at (0.361, 1.838, -0.456)
C22: at (4.158, 1.297, 1.079)
F23: at (-1.925, -1.944, -2.973)

Bonds of each atom but hydrogen, with their lengths:
C3: C17 1.502, H18 1.090, F20 1.358, F23 1.359
C4: C5 1.390, C7 1.388, H8 1.081
C5: C4 1.390, H12 1.081, C17 1.390
C7: H1 1.082, C4 1.388, C14 1.394
C13: C19 1.207, C22 1.460
C14: C7 1.394, C15 1.390, C21 1.512
C15: H9 1.081, C14 1.390, C17 1.393
C17: C3 1.502, C5 1.390, C15 1.393
C19: C13 1.207, C21 1.465
F20: C3 1.358
C21: H11 1.090, C14 1.512, H16 1.091, C19 1.465
C22: H2 1.088, H6 1.088, H10 1.088, C13 1.460
F23: C3 1.359

Triple bond: C13#C19
Aromatic bonds: C4:C5, C4:C7, C5:C17, C7:C14, C14:C15, C15:C17

SMILES: CC#CCc1cccc(C(F)F)c1

Atoms in the order of the SMILES: C22, C13, C19, C21, C14, C7, C4, C5, C17, C3, F20, F23, C15

---

H1: at (2.171, 1.979, 2.342)
H2: at (1.305, -2.294, -3.278)
H3: at (0.889, 1.508, 3.487)
N4: at (-0.829, 1.142, 1.621)
H5: at (0.343, -0.271, -0.394)
C6: at (0.874, -1.737, -2.452)
H7: at (1.122, -0.683, -2.557)
S8: at (-0.901, -1.981, -2.553)
H9: at (1.264, -2.121, -1.513)
C10: at (1.099, 1.955, 2.516)
C11: at (-1.460, -1.036, -1.218)
H12: at (0.692, 2.963, 2.480)
C13: at (-0.732, -0.321, -0.341)
C14: at (-1.388, 0.416, 0.719)
O15: at (0.559, 1.162, 1.471)
H16: at (-2.467, 0.378, 0.799)
H17: at (-2.541, -1.060, -1.129)

Bonds of each atom but hydrogen, with their lengths:
N4: C14 1.286, O15 1.396
C6: H2 1.085, H7 1.088, S8 1.795, H9 1.087
S8: C6 1.795, C11 1.729
C10: H1 1.086, H3 1.089, H12 1.088, O15 1.419
C11: S8 1.729, C13 1.345, H17 1.085
C13: H5 1.077, C11 1.345, C14 1.448
C14: N4 1.286, C13 1.448, H16 1.083
O15: N4 1.396, C10 1.419

Double bonds: N4=C14, C11=C13

N4=C14 Z: O15 and C13 on the same side
C13=C11 E: C14 and S8 on opposite sides

SMILES: CO/N=C\C=C\SC

Atoms in the order of the SMILES: C10, O15, N4, C14, C13, C11, S8, C6